Computed isomers of C11H12OS (gas phase, 298.15 K, ±0.2 kcal/mol)

isomer: relative enthalpy (kcal/mol)
- CSc1cccc(/C=C\CC=O)c1: 0.5
- CSc1cccc(/C=C/CC=O)c1: 0.0